Distorted molecules: calculated forces (eV/Å, ±0.009) and positions (Å); atoms in the order of the SMILES, hydrogens last

# O=C1N[C@@H](Cc2ccccc2)[C@@H]1OC(F)(F)F

Energy above the relaxed shape: 8.886 eV

atom Fx Fy Fz x y z
O1 -3.436 2.586 -0.535 3.322 -2.236 0.593
C2 17.841 -8.829 -1.038 2.289 -1.493 0.263
N3 -11.426 5.204 2.087 1.245 -1.333 0.769
C4 -3.930 -5.458 -2.324 0.763 -0.473 -0.400
C5 -1.968 -1.190 5.095 0.298 0.888 -0.290
C6 2.428 -2.721 2.617 -1.011 1.045 0.546
C7 -3.234 0.856 -4.649 -0.738 1.027 2.059
C8 -3.210 0.489 3.931 -1.861 1.043 2.809
C9 2.992 -0.984 -6.025 -3.291 0.940 2.449
C10 3.740 -0.302 2.453 -3.436 0.741 0.975
C11 -0.037 3.152 15.163 -2.241 0.641 0.047
C12 -0.700 4.276 -3.845 2.152 -0.875 -0.977
O13 -0.771 1.098 0.831 2.362 -1.595 -2.179
C14 -13.353 -18.688 1.579 2.204 -0.725 -3.244
F15 -0.412 0.446 0.389 0.961 -0.266 -3.342
F16 14.496 14.539 -4.046 2.956 -0.012 -3.543
F17 -0.772 1.741 1.191 2.312 -1.807 -4.315
H18 -0.786 -0.816 2.682 0.765 -1.485 1.577
H19 1.964 1.169 0.855 -0.119 -1.109 -0.911
H20 1.972 2.269 0.849 1.023 1.348 0.263
H21 -0.372 2.189 -5.094 0.083 1.238 -1.170
H22 1.403 0.088 0.182 0.162 1.296 2.518
H23 0.128 -0.420 -0.905 -1.733 1.233 3.906
H24 0.393 0.366 0.794 -4.204 0.803 3.000
H25 -1.597 -0.158 -0.789 -4.361 0.434 0.617
H26 -2.050 -1.238 -12.623 -2.378 0.581 -0.823
H27 0.695 0.339 1.174 2.664 0.058 -1.194

# O=C(O)[C@@H]([SiH3])NC(F)F

Energy above the relaxed shape: 3.152 eV

atom Fx Fy Fz x y z
O1 -17.506 -0.857 2.905 -1.871 1.081 -0.323
C2 18.744 2.872 -1.473 -0.835 1.052 -0.550
O3 -2.042 -0.586 -0.617 -0.161 2.221 -1.089
C4 1.996 -0.059 -4.720 0.256 0.170 0.114
Si5 -1.441 1.857 0.330 1.138 0.694 1.646
N6 0.039 1.995 4.307 -0.277 -1.155 0.176
C7 -7.834 -4.137 -3.548 -0.128 -1.969 -0.814
F8 -0.410 0.050 0.757 -0.740 -1.415 -2.078
F9 5.967 -1.305 -0.742 1.003 -2.149 -1.249
H10 1.555 -0.736 0.394 -0.947 2.789 -1.356
H11 -1.283 0.502 1.187 1.111 0.086 -0.677
H12 -0.016 -0.854 0.079 1.515 2.163 1.553
H13 0.130 0.071 0.555 0.061 0.505 2.623
H14 1.031 -0.705 0.175 2.205 -0.202 1.861
H15 -1.190 -0.915 0.412 -1.203 -1.022 0.494
H16 2.260 2.807 -0.002 -0.840 -3.013 -0.712

# C=C[C@@H](S/C=C/c1ccc([N+](=O)[O-])cc1)[C@H]1CO1

Energy above the relaxed shape: 3.674 eV

atom Fx Fy Fz x y z
C1 -0.578 -6.027 3.015 0.987 -4.431 -2.978
C2 -0.752 8.515 -1.202 0.828 -3.223 -3.209
C3 -1.740 -2.273 0.848 0.309 -2.173 -2.176
S4 1.715 -0.109 -0.917 1.581 -1.039 -1.737
C5 -5.975 -2.937 -1.342 0.864 -0.169 -0.481
C6 7.025 4.551 2.819 1.340 0.723 0.270
C7 3.258 -1.164 -1.503 0.762 1.598 1.336
C8 -2.210 -0.623 0.434 1.669 2.286 2.189
C9 2.297 0.098 -0.933 1.100 3.025 3.265
C10 0.200 -1.450 -1.193 -0.255 3.156 3.368
N11 15.733 -1.253 -0.448 -0.897 3.961 4.428
O12 -1.557 0.043 -0.359 -0.054 4.469 5.223
O13 -14.745 1.236 1.089 -1.976 3.972 4.422
C14 -1.978 2.358 1.959 -1.049 2.419 2.460
C15 -0.966 -1.270 -1.991 -0.587 1.703 1.437
C16 5.409 1.275 -4.846 -0.980 -1.543 -2.652
C17 -6.060 0.005 -1.642 -2.202 -2.149 -2.568
O18 -1.509 1.126 3.205 -1.868 -0.942 -1.873
H19 0.444 0.837 -0.677 0.674 -4.953 -2.039
H20 0.802 -1.189 -1.443 1.282 -5.087 -3.718
H21 -0.247 -0.799 1.046 1.092 -2.734 -4.193
H22 0.912 0.124 -0.337 -0.071 -2.724 -1.275
H23 1.812 0.136 -0.368 -0.268 -0.376 -0.348
H24 -3.543 -0.304 0.457 2.609 0.896 0.126
H25 -0.168 0.313 0.165 2.731 2.104 2.060
H26 -0.383 0.063 0.210 1.802 3.531 3.914
H27 -0.737 0.122 0.354 -2.103 2.548 2.513
H28 1.004 0.690 1.542 -1.266 1.237 0.639
H29 0.313 -0.268 0.254 -0.834 -0.973 -3.590
H30 0.188 -1.061 1.033 -2.440 -2.987 -1.987
H31 2.036 -0.764 0.772 -3.086 -1.899 -3.284